## Conformers, computed (isolated molecules, atoms numbered as in the SMILES, hydrogens last, machine-learned potential, ±0.4 kJ/mol)

### O=[N+]([O-])c1ccc(BCCCO)cc1

conformer: shape | energy above the lowest (kJ/mol)
1: O1-N2-C4-C5 2°; C6-C7-B8-C9 172°; C7-B8-C9-C10 105°; B8-C9-C10-C11 -69°; C9-C10-C11-O12 -58° | 0.0
2: O1-N2-C4-C5 0°; C6-C7-B8-C9 1°; C7-B8-C9-C10 -175°; B8-C9-C10-C11 68°; C9-C10-C11-O12 60° | 1.1
3: O1-N2-C4-C5 -1°; C6-C7-B8-C9 -1°; C7-B8-C9-C10 -177°; B8-C9-C10-C11 180°; C9-C10-C11-O12 -180° | 2.5

### CCO[C@@]1(/C=N/O)CC[C@@H](O[C@@]23CCSC[C@@H]2CCCSC3)N1

1: C1-C2-O3-C4 177°; C2-O3-C4-C5 59°; O3-C4-C5-N6 -135°; C5-N6-O7-H30 -178°; C9-C10-O11-C12 -145°; O11 on C12 equatorial; C22 on C12 axial; C18 on C17 equatorial | 0.0
2: C1-C2-O3-C4 179°; C2-O3-C4-C5 60°; O3-C4-C5-N6 -135°; C5-N6-O7-H30 -178°; C9-C10-O11-C12 -133°; O11 on C12 equatorial; C22 on C12 axial; C18 on C17 equatorial | 1.6
3: C1-C2-O3-C4 163°; C2-O3-C4-C5 51°; O3-C4-C5-N6 116°; C5-N6-O7-H30 180°; C9-C10-O11-C12 -137°; O11 on C12 equatorial; C22 on C12 axial; C18 on C17 equatorial | 3.4
4: C1-C2-O3-C4 -175°; C2-O3-C4-C5 176°; O3-C4-C5-N6 146°; C5-N6-O7-H30 177°; C9-C10-O11-C12 -155° | 5.5
5: C1-C2-O3-C4 -104°; C2-O3-C4-C5 52°; O3-C4-C5-N6 116°; C5-N6-O7-H30 179°; C9-C10-O11-C12 -137°; O11 on C12 equatorial; C22 on C12 axial; C18 on C17 equatorial | 7.7